# Acidities, calculated (gas phase, 298.15 K, from a machine-learned potential, ±2 kJ/mol)

## CC(=O)c1ccc(C2CC2)nn1

{"ion_formed": "[CH2-]C(=O)c1ccc(C2CC2)nn1", "atom": "C", "deprotonation_enthalpy_kj_per_mol": 1503}

## CC(=O)c1cc(C(=O)O)on1

{"ion_formed": "CC(=O)c1cc(C(=O)[O-])on1", "atom": "O", "deprotonation_enthalpy_kj_per_mol": 1367}
{"ion_formed": "[CH2-]C(=O)c1cc(C(=O)O)on1", "atom": "C", "deprotonation_enthalpy_kj_per_mol": 1469}

## CN(C)COc1cccc(S)c1

{"ion_formed": "CN(C)COc1cccc([S-])c1", "atom": "S", "deprotonation_enthalpy_kj_per_mol": 1417}

## C=CCOC(=O)C(N)N

{"ion_formed": "C=CCOC(=O)[C-](N)N", "atom": "C", "deprotonation_enthalpy_kj_per_mol": 1554}
{"ion_formed": "C=CCOC(=O)C([NH-])N", "atom": "N", "deprotonation_enthalpy_kj_per_mol": 1590}

## COC(=O)C1C2CC21

{"ion_formed": "COC(=O)[C-]1C2CC12", "atom": "C", "deprotonation_enthalpy_kj_per_mol": 1615}

## O=CCNc1cccc(-c2ccccc2)c1

{"ion_formed": "O=C[CH-]Nc1cccc(-c2ccccc2)c1", "atom": "C", "deprotonation_enthalpy_kj_per_mol": 1465}
{"ion_formed": "O=CC[N-]c1cccc(-c2ccccc2)c1", "atom": "N", "deprotonation_enthalpy_kj_per_mol": 1478}